**Electron affinities of radicals (computed, isolated molecules, 298.15 K, machine-learned potential, ±0.02 eV)**

radical: anion | electron affinity (eV)
CC(C)(C)C[N]CCO: CC(C)(C)C[N-]CCO | 1.333
CO[CH]C(=O)OCC1CC1: CO[CH-]C(=O)OCC1CC1 | 1.407
CC[CH]C(=O)NCC1CC1: CC[CH-]C(=O)NCC1CC1 | 1.426
[NH]c1ccc(C2C=CCCC2)cc1: [NH-]c1ccc(C2C=CCCC2)cc1 | 1.607
[CH2]S(=O)(=O)c1c[nH]c(CC)n1: [CH2-]S(=O)(=O)c1c[nH]c(CC)n1 | 2.084
CC(C)(C)CNCC[O]: CC(C)(C)CNCC[O-] | 2.099
[CH2]C(=O)OCO: [CH2-]C(=O)OCO | 2.107
CC(C)(C)CC=CC[S]: CC(C)(C)CC=CC[S-] | 2.173
COOC(=O)[CH]Br: COOC(=O)[CH-]Br | 2.306
FC[S]: FC[S-] | 2.375
[CH2]C(=O)Oc1ccc2ccc(C(N)=O)cc2n1: [CH2-]C(=O)Oc1ccc2ccc(C(N)=O)cc2n1 | 2.577
CCCC(=O)[N]CC1CC1: CCCC(=O)[N-]CC1CC1 | 2.723
N#Cc1ccc(C(=O)O)cc1[NH]: N#Cc1ccc(C(=O)O)cc1[NH-] | 2.736
CC(=O)Oc1ccc2ccc(C([NH])=O)cc2n1: CC(=O)Oc1ccc2ccc(C([NH-])=O)cc2n1 | 3.307
CCC1=NC(S(C)(=O)=O)=C[N]1: CCc1nc(S(C)(=O)=O)c[n-]1 | 3.455
N#C[CH]C(=O)OC(=O)CC=O: N#C[CH-]C(=O)OC(=O)CC=O | 3.672
N#CCC(=O)OC(=O)[CH]C=O: N#CCC(=O)OC(=O)[CH-]C=O | 3.770
N#Cc1ccc(C([O])=O)cc1N: N#Cc1ccc(C(=O)[O-])cc1N | 3.992